Geometry (computed, gas phase, Å, at the energy minimum)

C=C(C)C[C@@H](C)OC(=O)CCC, C10H18O2

30
C=C(C)C[C@@H](C)OC(=O)CCC
C 2.099 0.548 -2.348
C 2.034 0.843 -1.049
C 2.745 0.025 -0.012
C 1.246 2.025 -0.555
C 0.192 1.667 0.478
C -0.609 2.864 0.943
O -0.693 0.723 -0.162
C -1.258 -0.205 0.627
O -1.062 -0.291 1.814
C -2.177 -1.100 -0.165
C -2.361 -2.465 0.480
C -1.080 -3.287 0.469
H 2.680 -0.292 -2.704
H 1.572 1.139 -3.084
H 2.036 -0.471 0.654
H 3.381 0.656 0.613
H 3.366 -0.739 -0.475
H 0.767 2.531 -1.394
H 1.926 2.743 -0.084
H 0.642 1.171 1.336
H -1.361 2.558 1.667
H -1.102 3.340 0.096
H 0.049 3.592 1.417
H -1.789 -1.184 -1.180
H -3.132 -0.573 -0.235
H -3.148 -2.997 -0.057
H -2.705 -2.329 1.505
H -0.297 -2.789 1.039
H -0.720 -3.433 -0.550
H -1.240 -4.269 0.912

Rotational constants (GHz): 1.174, 0.586, 0.466

CCOc1cc(C(=O)O[C@@H]2CC[C@](B(O)O)([Si](C)(C)C)C2)co1, C15H25BO6Si

48
CCOc1cc(C(=O)O[C@@H]2CC[C@](B(O)O)([Si](C)(C)C)C2)co1
C -5.946 3.220 5.153
C -5.024 2.431 4.262
O -3.682 2.788 4.606
C -2.763 2.158 3.882
C -2.794 1.241 2.883
C -1.411 1.004 2.568
C -0.917 0.082 1.544
O -1.634 -0.602 0.849
O 0.425 0.081 1.468
C 0.962 -0.821 0.489
C 2.462 -0.975 0.673
C 2.972 -1.441 -0.713
C 1.743 -1.331 -1.680
B 1.034 -2.728 -1.867
O -0.299 -2.968 -1.680
O 1.791 -3.792 -2.278
Si 2.271 -0.706 -3.386
C 2.796 1.086 -3.250
C 3.704 -1.718 -4.022
C 0.823 -0.833 -4.564
C 0.829 -0.336 -0.945
C -0.675 1.789 3.394
O -1.497 2.505 4.209
H -5.757 2.987 6.199
H -5.802 4.287 5.002
H -6.981 2.972 4.923
H -5.148 1.356 4.406
H -5.188 2.661 3.207
H -3.648 0.784 2.421
H 0.452 -1.778 0.606
H 2.877 -0.001 0.934
H 2.711 -1.670 1.473
H 3.796 -0.800 -1.032
H 3.358 -2.458 -0.689
H -0.794 -2.235 -1.309
H 1.257 -4.585 -2.354
H 1.958 1.740 -3.009
H 3.211 1.420 -4.203
H 3.566 1.230 -2.490
H 3.434 -2.771 -4.089
H 4.007 -1.373 -5.012
H 4.570 -1.637 -3.362
H -0.030 -0.253 -4.207
H 1.091 -0.454 -5.552
H 0.497 -1.867 -4.682
H -0.200 -0.314 -1.301
H 1.216 0.686 -0.994
H 0.379 1.941 3.519

Rotational constants (GHz): 0.581, 0.082, 0.081